**Computed conformers (gas phase, atoms numbered as in the SMILES, hydrogens last, machine-learned potential, ±0.004 eV)**

CC(C)[C@@H]1CC[C@@H](C2CCC2)C1:

| conformer | shape | relative energy (eV) |
| --- | --- | --- |
| 1 | C1-C2-C4-C5 -60°; C6-C7-C8-C9 -67° | 0.000 |
| 2 | C1-C2-C4-C5 178°; C6-C7-C8-C9 178° | 0.017 |
| 3 | C1-C2-C4-C5 177°; C6-C7-C8-C9 58° | 0.036 |
| 4 | C1-C2-C4-C5 -175°; C6-C7-C8-C9 -175° | 0.048 |
| 5 | C1-C2-C4-C5 -177°; C6-C7-C8-C9 -173° | 0.050 |

CC(C)[C@@H]1CC[C@H](C2CCC2)C1:

| conformer | shape | relative energy (eV) |
| --- | --- | --- |
| 1 | C1-C2-C4-C5 177°; C6-C7-C8-C9 70° | 0.000 |
| 2 | C1-C2-C4-C5 -60°; C6-C7-C8-C9 -50° | 0.024 |
| 3 | C1-C2-C4-C5 -59°; C6-C7-C8-C9 74° | 0.030 |
| 4 | C1-C2-C4-C5 176°; C6-C7-C8-C9 -169° | 0.040 |
| 5 | C1-C2-C4-C5 -60°; C6-C7-C8-C9 68° | 0.052 |

CC(C)[C@@H]1CC[C@@H](C=O)C1:

| conformer | shape | relative energy (eV) |
| --- | --- | --- |
| 1 | C1-C2-C4-C5 -59°; C6-C7-C8-O9 1° | 0.000 |
| 2 | C1-C2-C4-C5 -60°; C6-C7-C8-O9 122° | 0.008 |
| 3 | C1-C2-C4-C5 -57°; C6-C7-C8-O9 -115° | 0.012 |
| 4 | C1-C2-C4-C5 61°; C6-C7-C8-O9 122° | 0.063 |
| 5 | C1-C2-C4-C5 53°; C6-C7-C8-O9 -121° | 0.070 |

CC(C)[C@@H]1CC[C@H](C=O)C1:

| conformer | shape | relative energy (eV) |
| --- | --- | --- |
| 1 | C1-C2-C4-C5 -57°; C6-C7-C8-O9 -113° | 0.000 |
| 2 | C1-C2-C4-C5 -59°; C6-C7-C8-O9 4° | 0.015 |
| 3 | C1-C2-C4-C5 -179°; C6-C7-C8-O9 -116° | 0.050 |
| 4 | C1-C2-C4-C5 -70°; C6-C7-C8-O9 4° | 0.070 |
| 5 | C1-C2-C4-C5 -178°; C6-C7-C8-O9 4° | 0.071 |